## Geometry, computed (isolated molecules, Å, at the energy minimum)

28
C13H12FNS
C -0.1363 0.9301 -2.3286
H 0.6196 1.3992 2.6821
C -1.6555 1.1639 -4.1878
C -2.4336 0.2662 -2.0954
F 2.7589 1.2106 1.3899
C -0.3825 1.3073 -3.6403
C 0.8656 -2.6742 3.1846
C -2.6821 0.6439 -3.4099
H -1.8517 -0.2796 0.4017
H 0.4183 1.7200 -4.2372
S 2.9571 -1.3136 2.1142
H -3.6744 0.5325 -3.8232
C 1.2225 -1.8910 2.0014
H 3.1298 0.7633 3.2943
H 0.8986 0.0925 3.8474
H -3.2347 -0.1400 -1.4914
H 1.1565 0.0397 -0.0517
C -1.1593 0.3946 -1.5377
H -1.8434 1.4603 -5.2097
C 0.2297 -0.1741 0.4664
N 0.5536 -3.2682 4.1271
C 0.3416 -0.6243 1.8909
H 1.1215 -2.5190 1.1186
C -0.9485 -0.0391 -0.1519
C 1.0251 0.3969 2.8071
C 2.5048 0.3946 2.4851
H -0.6550 -0.8559 2.2691
H 0.8538 1.0632 -1.9152

Structure: N#C[C@@H]1S[C@@H](F)C[C@H]1/C=C/c1ccccc1

28
C13H12FNS
C -1.4384 1.4520 1.7897
C 0.5981 -1.6315 -0.5998
H 0.5782 -3.6314 0.1776
C -0.8526 -1.4666 -0.4029
C 2.7734 -0.8330 -1.3146
C -0.8455 0.8930 0.4935
N 0.9345 3.7337 -0.3989
C 2.5604 -3.0405 -0.3870
H -1.4508 -2.3455 -0.6153
S -2.6478 2.8184 -0.1636
H -0.7813 2.2314 2.1783
H 3.0036 -3.9804 -0.0897
H 0.9644 0.2888 -1.5022
H 3.3794 -0.0499 -1.7480
C -1.0447 2.0229 -0.5462
C 1.1943 -2.8438 -0.2366
H 0.2232 0.7264 0.6211
H -1.0935 1.6233 -1.5573
H -2.5761 -0.4315 0.1412
H -3.0879 2.8355 2.1902
C -2.7828 2.0755 1.4755
F -3.7801 1.1079 1.4878
C -1.4987 -0.3831 0.0498
C 0.0468 2.9953 -0.4751
H 4.4192 -2.1836 -1.0404
H -1.5572 0.6850 2.5531
C 3.3562 -2.0318 -0.9214
C 1.4059 -0.6364 -1.1587

Structure: N#C[C@@H]1S[C@@H](F)C[C@H]1/C=C\c1ccccc1

36
C14H21N
H 0.0032 1.5181 1.4569
H 1.2788 -1.3885 -2.8413
H 2.8624 0.4551 2.0579
H -1.1378 -0.8013 3.0516
C -0.1319 0.0217 -2.0540
C -0.2166 -0.3368 3.3982
C 2.0797 0.4241 2.8176
C -3.1747 -0.3949 0.0633
C 1.2055 -1.7027 1.8754
H 0.1667 -0.9081 4.2454
C 0.3085 0.5370 1.0908
H 2.4742 -0.0982 3.6904
H -4.0865 0.0132 0.4901
C 1.1589 0.3608 -4.0756
H 1.9360 -1.6983 1.0640
H -1.4352 1.6427 -1.5210
H 1.8508 1.4493 3.1118
H -3.1578 -0.1557 -1.0026
H 1.1323 0.6847 0.3863
H 0.8375 2.2184 -5.1055
C -0.5198 -0.8669 -0.8909
C -0.7143 1.2749 -2.2402
C -0.8570 -0.0684 0.3494
H 1.8935 0.0008 -4.7823
C 0.8119 -0.4217 -2.9807
H -3.2119 -1.4812 0.1673
C -0.3673 2.0616 -3.3344
H -0.8262 3.0319 -3.4632
H 0.3179 -1.5288 -0.6710
N -2.0348 0.1674 0.7776
H -0.4647 0.6666 3.7461
C 0.8318 -0.2814 2.2907
H 1.6471 -2.2341 2.7195
C 0.5675 1.6064 -4.2567
H 0.3307 -2.2681 1.5506
H -1.3588 -1.4994 -1.1813

Structure: C/N=C(\Cc1ccccc1)CC(C)(C)C